Isomers, calculated (gas phase, 298.15 K)

C11H15NO3 (±0.011 eV):

isomer: relative enthalpy (eV)
- CO/C(Cc1ccc(OC)cc1)=N\CO: 0.155
- CO/C(Cc1ccc(OC)cc1)=N/CO: 0.000

C5H8O2S (±0.008 eV):

- C/C(=C\S)CC(=O)O: 0.005
- C/C(=C/S)CC(=O)O: 0.000

C9H12O3S (±0.01 eV):

- C=C/C=C(/C(=O)CC=C)S(C)(=O)=O: 0.109
- C=C/C=C(\C(=O)CC=C)S(C)(=O)=O: 0.000

C12H23N3O3S (±0.013 eV):

- COC(=O)CS[C@]12C[C@@H]1C[C@H](NNCCO)C[C@H]2N: 1.447
- COC(=O)CS[C@]12C[C@H]1C[C@H](NNCCO)C[C@@H]2N: 0.091
- COC(=O)CS[C@]12C[C@H]1C[C@H](NNCCO)C[C@H]2N: 0.000

C12H13BO3 (±0.03 eV):

- C=C/C=C(\B(O)O)C(=O)Cc1ccccc1: 0.885
- CCOc1cccc2cc(B(O)O)ccc12: 0.000

C14H18ClF2N3O2 (±0.014 eV):

- C[C@H]1[C@@H](OC(N)=O)CC[C@H]1[C@](C)(c1cnnc(Cl)c1)C(F)F: 0.266
- C[C@H]1[C@H](OC(N)=O)CC[C@H]1[C@@](C)(c1cnnc(Cl)c1)C(F)F: 0.225
- C[C@H]1[C@H](OC(N)=O)CC[C@@H]1[C@](C)(c1cnnc(Cl)c1)C(F)F: 0.021
- C[C@H]1[C@H](OC(N)=O)CC[C@@H]1[C@@](C)(c1cnnc(Cl)c1)C(F)F: 0.000